Conformers, calculated (gas phase, atoms numbered as in the SMILES, hydrogens last, from a machine-learned potential, ±0.4 kJ/mol)

C=Cc1c(C[C@H](C)OC(C)C)cc(Br)c(N)c1N

| conformer | shape | ΔE (kJ/mol) |
| --- | --- | --- |
| 1 | C1-C2-C3-C4 -119°; C3-C4-C5-C6 82°; C4-C5-C6-C7 -180°; C5-C6-O8-C9 -107°; C6-O8-C9-C10 -77° | 0.00 |
| 2 | C1-C2-C3-C4 65°; C3-C4-C5-C6 78°; C4-C5-C6-C7 -179°; C5-C6-O8-C9 -106°; C6-O8-C9-C10 -78° | 1.74 |
| 3 | C1-C2-C3-C4 120°; C3-C4-C5-C6 -77°; C4-C5-C6-C7 -71°; C5-C6-O8-C9 -84°; C6-O8-C9-C10 -80° | 3.26 |
| 4 | C1-C2-C3-C4 124°; C3-C4-C5-C6 -77°; C4-C5-C6-C7 -63°; C5-C6-O8-C9 -150°; C6-O8-C9-C10 81° | 4.34 |
| 5 | C1-C2-C3-C4 -65°; C3-C4-C5-C6 -72°; C4-C5-C6-C7 -63°; C5-C6-O8-C9 -150°; C6-O8-C9-C10 82° | 5.56 |

C=CN1CC[C@H](O)C1

| conformer | shape | ΔE (kJ/mol) |
| --- | --- | --- |
| 1 | C1-C2-N3-C4 13°; C5-C6-O7-H17 -67° | 0.00 |
| 2 | C1-C2-N3-C4 158°; C5-C6-O7-H17 63° | 4.51 |
| 3 | C1-C2-N3-C4 -161°; C5-C6-O7-H17 -61° | 8.39 |
| 4 | C1-C2-N3-C4 11°; C5-C6-O7-H17 70° | 8.51 |
| 5 | C1-C2-N3-C4 -160°; C5-C6-O7-H17 72° | 8.60 |